## Calculated conformers of OC[C@@H]1O[C@@H]1OC(F)(F)F (isolated molecules, atoms numbered as in the SMILES, hydrogens last, ±0.4 kJ/mol)

| conformer | shape | relative energy (kJ/mol) |
| --- | --- | --- |
| 1 | H11-O1-C2-C3 64°; O1-C2-C3-O4 -75°; O4-C5-O6-C7 93°; C5-O6-C7-F8 -177° | 0.0 |
| 2 | H11-O1-C2-C3 -73°; O1-C2-C3-O4 155°; O4-C5-O6-C7 92°; C5-O6-C7-F8 63° | 1.7 |
| 3 | H11-O1-C2-C3 64°; O1-C2-C3-O4 -73°; O4-C5-O6-C7 -168°; C5-O6-C7-F8 -60° | 3.7 |
| 4 | H11-O1-C2-C3 -72°; O1-C2-C3-O4 169°; O4-C5-O6-C7 -170°; C5-O6-C7-F8 -58° | 3.8 |